A molecule relaxed and distorted, calculated positions (Å). Atoms in the order of the SMILES, hydrogens last

COc1ccc(/C=N/OC(=O)CC(F)(F)F)cc1

Relaxed:
atom	x (Å)	y (Å)	z (Å)
C1	-3.527	0.311	-4.395
O2	-3.325	-0.335	-3.150
C3	-2.219	0.004	-2.452
C4	-1.279	0.941	-2.869
C5	-0.179	1.208	-2.057
C6	-0.001	0.555	-0.843
C7	1.171	0.875	-0.040
N8	1.380	0.302	1.085
O9	2.585	0.808	1.632
C10	2.922	0.260	2.835
O11	3.923	0.637	3.364
C12	1.979	-0.783	3.384
C13	2.429	-1.328	4.715
F14	1.544	-2.249	5.132
F15	2.492	-0.390	5.658
F16	3.616	-1.929	4.646
C17	-0.958	-0.387	-0.436
C18	-2.050	-0.659	-1.229
H19	-2.711	0.096	-5.085
H20	-3.624	1.390	-4.265
H21	-4.454	-0.090	-4.791
H22	-1.387	1.465	-3.806
H23	0.552	1.936	-2.383
H24	1.876	1.613	-0.412
H25	0.984	-0.360	3.503
H26	1.888	-1.609	2.683
H27	-0.831	-0.900	0.507
H28	-2.795	-1.383	-0.930

1.612 eV higher:
atom	x (Å)	y (Å)	z (Å)
C1	-3.517	0.264	-4.427
O2	-3.311	-0.353	-3.156
C3	-2.190	0.065	-2.498
C4	-1.213	0.952	-2.902
C5	-0.137	1.204	-2.020
C6	0.014	0.493	-0.886
C7	1.195	0.855	-0.045
N8	1.332	0.326	1.031
O9	2.619	0.820	1.683
C10	2.918	0.273	2.825
O11	3.941	0.708	3.368
C12	2.001	-0.793	3.343
C13	2.444	-1.355	4.668
F14	1.615	-2.231	5.149
F15	2.497	-0.400	5.737
F16	3.589	-1.902	4.666
C17	-0.950	-0.385	-0.461
C18	-2.037	-0.676	-1.258
H19	-2.707	0.124	-5.139
H20	-3.581	1.430	-4.282
H21	-4.427	-0.129	-4.716
H22	-1.387	1.415	-3.757
H23	0.598	1.973	-2.392
H24	1.883	1.688	-0.433
H25	0.982	-0.405	3.488
H26	1.837	-1.619	2.701
H27	-0.789	-0.831	0.503
H28	-2.758	-1.446	-0.958